Conformers, computed (isolated molecules, atoms numbered as in the SMILES, hydrogens last, ±0.4 kJ/mol)

**NCC1=CC(=O)OC1=O**

conformer,shape,relative energy (kJ/mol)
1,H10-N1-C2-C3 167°; N1-C2-C3-C4 -6°,0.0
2,H10-N1-C2-C3 -58°; N1-C2-C3-C4 117°,1.2
3,H10-N1-C2-C3 61°; N1-C2-C3-C4 -1°,2.9
4,H10-N1-C2-C3 68°; N1-C2-C3-C4 123°,3.8

**O=C(O)CC1=CC(=O)OC1=O**

conformer,shape,relative energy (kJ/mol)
1,O1-C2-O3-H12 0°; O1-C2-C4-C5 -2°; C2-C4-C5-C6 3°,0.0
2,O1-C2-O3-H12 1°; O1-C2-C4-C5 -12°; C2-C4-C5-C6 110°,3.5
3,O1-C2-O3-H12 -2°; O1-C2-C4-C5 157°; C2-C4-C5-C6 119°,7.0
4,O1-C2-O3-H12 178°; O1-C2-C4-C5 -117°; C2-C4-C5-C6 111°; hydrogen bond O3-H···O11 1.92 Å,13.2
5,O1-C2-O3-H12 -180°; O1-C2-C4-C5 1°; C2-C4-C5-C6 0°,22.3

**O=C1C=C(CCl)C(=O)O1**

conformer,shape,relative energy (kJ/mol)
1,C3-C4-C5-Cl6 0°,0.0
2,C3-C4-C5-Cl6 100°,5.7

**O=C1C=C(CO)C(=O)O1**

conformer,shape,relative energy (kJ/mol)
1,C3-C4-C5-O6 1°; C4-C5-O6-H13 -179°,0.0
2,C3-C4-C5-O6 128°; C4-C5-O6-H13 62°,0.4

**O=C1C=C(OC(F)(F)F)C(=O)O1**

conformer,shape,relative energy (kJ/mol)
1,C3-C4-O5-C6 0°; C4-O5-C6-F7 -180°,0.0
2,C3-C4-O5-C6 -179°; C4-O5-C6-F7 179°,12.4

**O=C1C=C(c2cccs2)C(=O)O1**

conformer,shape,relative energy (kJ/mol)
1,C3-C4-C5-C6 180°,0.0
2,C3-C4-C5-C6 1°,3.1